Computed geometry (isolated molecules, Å, at the energy minimum)

38
C16H20N2
H 2.9926 -1.5072 -1.1785
C -4.7290 -1.2826 1.1293
H -3.6454 -3.0462 1.7196
C 1.6567 0.5976 -0.0243
C 2.6050 -1.1161 1.5272
H -2.0494 -0.0519 -2.5273
H 3.4776 1.4442 1.9301
H 0.7706 -1.2480 -0.6751
H -1.8138 -2.6307 0.0813
H -5.5140 0.5313 0.2859
H -5.5481 -1.4187 1.8195
H 4.2136 1.6925 0.3403
C 3.6360 -0.7567 -0.7199
H -2.7684 1.7699 -1.3120
C -0.5567 0.3640 -1.0480
C 0.2477 2.5355 -0.4102
N -1.9331 2.3245 -1.4590
H -2.0656 3.2780 -1.1642
H 4.5484 -1.2526 -0.3836
C -0.7673 1.7502 -0.9532
H 1.9560 -1.8967 1.1311
C 0.6356 -0.1761 -0.5828
C -1.6137 -0.5306 -1.6495
H 2.0974 -0.6530 2.3736
H 4.8108 0.4181 1.4006
H 2.1845 2.6266 0.4615
C -2.7185 -0.8345 -0.6709
C -3.6723 -2.1833 1.0694
C 1.4337 1.9708 0.0456
N -3.7345 0.0359 -0.6132
C 2.9394 -0.0687 0.4594
H 3.9015 -0.0277 -1.4857
H -1.1483 -1.4640 -1.9651
C -2.6542 -1.9552 0.1583
H 0.1047 3.6068 -0.3390
C 3.9121 0.9382 1.0674
C -4.7103 -0.1934 0.2715
H 3.5189 -1.5903 1.8899

Structure: CC(C)(C)c1ccc(N)c(Cc2ccccn2)c1

44
C18H20N4OS
H 0.9566 1.1549 -2.0856
H -5.8604 -0.4263 -1.6332
C 0.9640 2.1096 -1.5590
H -0.2374 2.4560 1.2365
C -4.9458 -0.9371 -1.3671
C -1.5340 1.1208 0.5732
C 1.8462 -1.3390 2.1694
H 1.1220 3.6453 0.7761
H 2.8606 3.4816 1.0064
C 2.0637 3.4589 0.2630
H -0.0220 2.2726 -1.1330
H 3.4321 2.9537 -1.9662
C 3.4087 2.1052 -1.2829
H 3.8487 -1.7252 1.4961
H -0.1101 -0.5936 2.6605
O -2.4048 1.9558 0.4035
C 2.9922 -1.0668 1.4291
C -3.6254 -2.9004 -1.2737
H -4.0543 0.8593 -0.5635
H 0.8571 -2.7656 3.2160
N -1.6381 -0.1946 0.2030
H 4.2709 2.1900 -0.6214
C -3.9245 -0.1916 -0.7572
C 1.9793 0.9398 0.4455
C -4.8258 -2.2878 -1.6396
C 0.7820 -0.4482 2.0643
C 3.0451 0.0477 0.6036
H -0.8607 -4.9011 -0.5675
H -0.8511 -0.8052 0.3657
C -2.7332 -0.8059 -0.3982
C -1.6149 -4.1416 -0.7062
C -2.5933 -2.1832 -0.6602
N -0.3365 1.4593 1.1680
N -1.4585 -2.9090 -0.3433
H 3.5099 1.1958 -1.8754
H 2.2164 4.2895 -0.4277
C 2.0864 2.1331 -0.5107
C 0.8332 0.6541 1.2132
S -3.1260 -4.5467 -1.4522
H 2.4250 -3.1627 2.8348
N 1.7865 -2.4163 3.0521
H 1.1385 2.8986 -2.2922
H -5.6240 -2.8403 -2.1115
H 3.9556 0.2063 0.0477

Structure: CC(C)(C)c1ccc(N)cc1NC(=O)Nc1cccc2scnc12

34
C12H17ClN2O2
H 5.3472 0.5174 -1.8897
C -2.6346 -0.6124 2.6801
H -3.5757 -0.5890 3.2314
H -3.9608 0.3818 -0.3553
H -4.0231 1.6851 2.4163
C 0.5852 1.2525 -0.2619
H -3.1785 2.3682 1.0285
C 4.4300 0.1778 -2.3718
Cl 0.7334 -2.6455 -1.1220
H 1.1930 2.1278 -0.4188
C -0.6136 1.3342 0.4402
C 1.0266 0.0303 -0.7643
C -1.4168 0.2193 0.6688
H 4.2067 -2.3998 -0.9984
C -3.8681 -0.2339 0.5395
H -2.3160 2.1003 2.5506
C -3.0741 1.6954 1.8800
C 3.2642 0.7299 -1.5645
H 4.3771 0.6170 -3.3698
H -4.8143 -0.1987 1.0813
O 3.3100 1.8441 -1.0825
H -3.7001 -1.2634 0.2253
H 5.0362 -1.5474 -3.2337
H -1.8398 -0.2645 3.3402
C 0.2227 -1.0912 -0.5297
H -0.9129 2.3030 0.8101
H -1.5409 -1.9097 0.3105
C -2.7332 0.2757 1.4348
N 2.2118 -0.1305 -1.4830
N 4.3758 -1.2671 -2.5191
H -2.4248 -1.6484 2.4158
H 2.3612 -1.0200 -1.9376
C -0.9691 -1.0045 0.1647
O 4.9153 -1.8341 -1.3159

Structure: CC(C)(C)c1ccc(NC(=O)CNO)c(Cl)c1

35
C12H19N3O
N -0.3194 -0.0787 2.6342
H -1.6082 -0.2139 4.8980
C -0.1457 -0.8214 0.2990
C 1.2427 -0.0199 -3.6638
C 0.0464 0.1203 1.3024
H -0.5845 0.7677 3.1120
H -3.0103 -0.4443 2.2545
H 0.8445 2.0805 1.6927
C 0.3140 -0.5354 -0.9844
O -2.9239 -1.6001 4.0136
C 1.4574 1.0774 -2.6262
N -2.9002 -2.4273 1.7280
C 0.6777 1.3174 0.9385
H -1.1827 -1.9262 5.1549
H 3.3482 1.6924 -3.4778
C -2.5686 -1.3752 2.6165
N 1.0988 1.5952 -0.2848
H -0.6689 -1.7465 0.4943
H -3.8864 -2.4375 1.5112
H 1.6430 0.3080 -4.6234
H 3.1334 2.1568 -1.7805
H -0.5331 -2.1357 2.7779
H -2.6555 -3.3231 2.1292
C 0.7296 2.3455 -3.0803
H 0.1671 -1.2643 -1.7667
H 1.1249 2.6811 -4.0404
C -1.6091 -1.2128 4.4534
H 0.8616 3.1400 -2.3487
H 3.5023 0.4801 -2.1994
C 0.9333 0.6788 -1.2552
H 1.7554 -0.9416 -3.3861
C -1.0848 -1.2252 3.0188
H -0.3387 2.1575 -3.1967
C 2.9558 1.3710 -2.5119
H 0.1837 -0.2406 -3.8028

Structure: CC(C)(C)c1ccc(N[C@H]2CO[C@@H]2N)cn1

32
C12H16N4
C -0.6954 2.1936 -0.0375
C 1.4982 1.2117 -2.2199
H 0.1333 2.7511 -0.4403
H 2.4261 1.5964 -2.6454
C 2.8097 -0.5701 -1.1592
C -1.7715 0.2005 0.6775
N -2.9998 -1.7410 1.4831
C 2.4791 1.5078 0.1002
H -0.7845 -3.0406 0.6875
C -2.8509 1.0744 0.9622
H 1.0823 0.4839 -2.9170
H 0.7967 2.0378 -2.1491
H -3.0861 -3.6993 1.2355
H 1.1749 -2.0518 -0.2954
H -3.4852 -1.1310 2.1171
N -2.8450 2.3705 0.7780
H 3.1090 -1.0922 -0.2504
C 0.5095 -0.0296 -0.2567
H 3.3982 1.8851 -0.3505
N -1.7218 2.9462 0.2762
H -2.0850 -3.2374 2.4490
C -0.7692 -1.9698 0.5487
H -3.7880 0.6882 1.3417
H 2.4271 -1.2990 -1.8737
H 3.7023 -0.1188 -1.5920
C 0.3721 -1.3820 -0.0303
N -2.9772 -3.0488 2.0016
H 2.7432 0.9882 1.0217
C -1.8451 -1.2017 0.9261
C 1.7916 0.5368 -0.8716
C -0.6144 0.7781 0.1141
H 1.8658 2.3629 0.3687

Structure: CC(C)(C)c1ccc(NN)c2cnncc12

44
C16H22N2O4
C 1.2475 1.9282 4.8414
C 0.5881 -1.5669 -0.4138
C 0.3575 0.5835 -1.4742
H 0.9153 -2.1559 0.4301
H 0.7483 -2.2421 -4.9923
O -0.6229 0.7605 -3.6001
O -0.4160 1.5809 1.2549
H -0.0407 2.9393 3.3816
O 1.4081 0.3674 0.7001
H -0.0097 2.4391 -0.7825
C -1.1864 -3.6108 -3.6626
H 2.5451 1.5494 2.5133
H 0.1443 0.2785 3.9153
C 1.0196 2.7577 3.5532
H 2.2548 2.0693 5.2291
H -0.7965 1.9724 5.7365
H -1.6573 -4.0395 -4.5472
H 1.5750 3.6856 3.4467
C 1.4792 1.5434 2.7285
H -2.5083 -0.4833 -4.2083
H -0.3882 1.6565 -3.2989
H -0.7278 -2.3119 -5.9600
H -1.7967 -3.8773 -2.7991
C 0.0003 -2.1600 -1.5265
C -0.2376 -0.0410 -2.5781
H -0.1729 -0.7659 -5.3085
O -0.4051 2.4072 8.0121
N 0.6768 2.3096 7.1261
C 0.7015 1.2060 1.4967
H 1.4551 2.2912 -1.4983
H 0.0279 2.5785 8.8511
H -0.2046 -4.0724 -3.5515
C 0.2682 2.0719 5.9435
C -1.0863 -2.0967 -3.8416
C -2.5092 -1.5549 -4.0301
C -0.2554 -1.8295 -5.1028
C 0.7551 -0.1969 -0.3986
C -0.4324 -1.4307 -2.6339
N 0.4862 2.0061 -1.5522
H -0.1246 -3.2315 -1.5183
H -3.1149 -1.7603 -3.1468
C 1.1666 0.6542 3.9644
H -2.9760 -2.0478 -4.8846
H 1.8489 -0.1613 4.1860

Structure: CC(C)(C)c1ccc(OC(=O)[C@@H]2C[C@H](/C=N/O)C2)c(N)c1O